# Conformers, calculated (isolated molecules, atoms numbered as in the SMILES, hydrogens last, ±0.1 kcal/mol)

## Cc1cncc(S(C)(=O)=O)n1

conformer: shape | relative energy (kcal/mol)
- 1: C5-C6-S7-C8 133° | 0.00
- 2: C5-C6-S7-C8 131° | 0.27

19
Cc1cncc(S(C)(=O)=O)n1 conformer 1, 0.00 kcal/mol
C 1.149 -2.504 0.855
C 0.079 -1.472 0.696
C -1.130 -1.538 1.398
N -2.087 -0.620 1.290
C -1.844 0.393 0.455
C -0.656 0.443 -0.260
S -0.385 1.748 -1.443
C 1.243 2.299 -1.058
O -1.320 2.787 -1.127
O -0.365 1.166 -2.750
N 0.307 -0.465 -0.149
H 2.048 -2.050 1.269
H 0.827 -3.307 1.514
H 1.407 -2.923 -0.116
H -1.322 -2.363 2.072
H -2.591 1.166 0.350
H 1.256 2.690 -0.045
H 1.458 3.086 -1.777
H 1.928 1.465 -1.177

19
Cc1cncc(S(C)(=O)=O)n1 conformer 2, 0.27 kcal/mol
C 0.941 2.672 -0.603
C 0.951 1.176 -0.597
C 2.082 0.450 -1.006
N 2.135 -0.875 -1.008
C 1.031 -1.513 -0.600
C -0.089 -0.797 -0.216
S -1.583 -1.653 0.244
C -2.013 -0.894 1.774
O -2.593 -1.332 -0.716
O -1.217 -3.018 0.483
N -0.145 0.534 -0.202
H 1.050 3.051 -1.618
H 1.766 3.068 -0.012
H 0.002 3.032 -0.194
H 2.970 0.974 -1.335
H 1.039 -2.593 -0.577
H -2.135 0.172 1.608
H -2.954 -1.352 2.070
H -1.238 -1.103 2.505

## CC(C)N1CCO[C@@H](N)C1

- 1: C1-C2-N4-C5 -72°; O7-C8-N9-H23 58°; C2 on N4 equatorial; N9 on C8 equatorial | 0.00
- 2: C1-C2-N4-C5 58°; O7-C8-N9-H23 -60°; C2 on N4 equatorial; N9 on C8 equatorial | 0.12
- 3: C1-C2-N4-C5 -71°; O7-C8-N9-H23 -54°; C2 on N4 equatorial; N9 on C8 equatorial | 3.86
- 4: C1-C2-N4-C5 -180°; O7-C8-N9-H23 -54°; C2 on N4 equatorial; N9 on C8 equatorial | 3.99
- 5: C1-C2-N4-C5 -72°; O7-C8-N9-H23 -169°; C2 on N4 equatorial; N9 on C8 equatorial | 3.99

## C[C@@H](F)CN(C)C

- 1: C1-C2-C4-N5 59°; C2-C4-N5-C6 68° | 0.00
- 2: C1-C2-C4-N5 161°; C2-C4-N5-C6 68° | 0.04
- 3: C1-C2-C4-N5 173°; C2-C4-N5-C6 160° | 0.91
- 4: C1-C2-C4-N5 172°; C2-C4-N5-C6 -62° | 1.14
- 5: C1-C2-C4-N5 64°; C2-C4-N5-C6 136° | 1.43

19
C[C@@H](F)CN(C)C conformer 1, 0.00 kcal/mol
C 0.038 -2.308 0.070
C 0.983 -1.201 0.455
F 2.295 -1.622 0.217
C 0.794 0.071 -0.351
N -0.544 0.624 -0.237
C -0.795 1.136 1.099
C -0.717 1.691 -1.208
H 0.119 -2.515 -0.997
H 0.272 -3.213 0.626
H -0.985 -2.006 0.283
H 0.925 -1.000 1.525
H 0.976 -0.178 -1.398
H 1.563 0.798 -0.044
H -1.785 1.589 1.130
H -0.774 0.331 1.831
H -0.057 1.896 1.398
H -0.009 2.518 -1.049
H -0.570 1.300 -2.214
H -1.729 2.087 -1.136

19
C[C@@H](F)CN(C)C conformer 2, 0.04 kcal/mol
C 1.996 -0.299 -1.817
C 0.974 -0.753 -0.804
F 1.666 -1.390 0.235
C 0.168 0.398 -0.241
N -1.083 0.004 0.383
C -0.872 -0.749 1.610
C -1.880 1.184 0.667
H 2.637 -1.132 -2.098
H 1.501 0.078 -2.710
H 2.617 0.493 -1.399
H 0.299 -1.498 -1.226
H -0.077 1.065 -1.070
H 0.818 0.960 0.452
H -0.287 -0.178 2.347
H -0.344 -1.674 1.404
H -1.839 -0.988 2.048
H -1.384 1.865 1.377
H -2.076 1.730 -0.254
H -2.834 0.882 1.097

19
C[C@@H](F)CN(C)C conformer 3, 0.91 kcal/mol
C 1.317 -1.642 1.677
C 0.205 -1.292 0.717
F -1.002 -1.698 1.283
C 0.127 0.195 0.446
N -0.822 0.542 -0.595
C -1.198 1.940 -0.500
C -0.289 0.265 -1.915
H 1.220 -1.063 2.595
H 1.275 -2.699 1.927
H 2.286 -1.427 1.229
H 0.310 -1.854 -0.211
H 1.140 0.567 0.212
H -0.188 0.671 1.376
H -1.933 2.171 -1.269
H -1.645 2.135 0.473
H -0.339 2.618 -0.632
H 0.611 0.863 -2.132
H -0.032 -0.787 -2.013
H -1.043 0.495 -2.666

19
C[C@@H](F)CN(C)C conformer 4, 1.14 kcal/mol
C 0.064 -1.684 1.979
C -0.095 -1.048 0.620
F -1.368 -1.372 0.135
C 0.036 0.466 0.677
N 0.081 1.201 -0.571
C 1.220 0.861 -1.397
C -1.155 1.167 -1.335
H -0.636 -1.241 2.687
H -0.130 -2.753 1.919
H 1.077 -1.536 2.349
H 0.615 -1.477 -0.090
H 0.953 0.692 1.228
H -0.801 0.844 1.269
H 1.290 1.573 -2.219
H 2.135 0.927 -0.810
H 1.161 -0.145 -1.837
H -1.351 0.196 -1.804
H -1.993 1.402 -0.682
H -1.103 1.925 -2.117

## C=C[C@@H](S/C=C/C=O)c1ccc(C(F)(F)F)cc1

- 1: C1-C2-C3-S4 116°; C2-C3-S4-C5 -59°; C3-S4-C5-C6 -174°; C5-C6-C7-O8 180°; C2-C3-C9-C10 117° | 0.00
- 2: C1-C2-C3-S4 -125°; C2-C3-S4-C5 -171°; C3-S4-C5-C6 179°; C5-C6-C7-O8 179°; C2-C3-C9-C10 104° | 0.40
- 3: C1-C2-C3-S4 109°; C2-C3-S4-C5 173°; C3-S4-C5-C6 177°; C5-C6-C7-O8 -179°; C2-C3-C9-C10 114° | 0.53
- 4: C1-C2-C3-S4 -5°; C2-C3-S4-C5 -67°; C3-S4-C5-C6 174°; C5-C6-C7-O8 -180°; C2-C3-C9-C10 139° | 0.69
- 5: C1-C2-C3-S4 -1°; C2-C3-S4-C5 71°; C3-S4-C5-C6 -172°; C5-C6-C7-O8 -180°; C2-C3-C9-C10 156° | 0.80

## C=C[C@@H](S/C=C\C=O)c1ccc(C(F)(F)F)cc1

- 1: C1-C2-C3-S4 116°; C2-C3-S4-C5 -61°; C3-S4-C5-C6 -178°; C5-C6-C7-O8 0°; C2-C3-C9-C10 -65° | 0.00
- 2: C1-C2-C3-S4 109°; C2-C3-S4-C5 176°; C3-S4-C5-C6 179°; C5-C6-C7-O8 0°; C2-C3-C9-C10 -66° | 0.48
- 3: C1-C2-C3-S4 116°; C2-C3-S4-C5 -59°; C3-S4-C5-C6 -167°; C5-C6-C7-O8 -178°; C2-C3-C9-C10 118° | 1.38
- 4: C1-C2-C3-S4 -2°; C2-C3-S4-C5 73°; C3-S4-C5-C6 -167°; C5-C6-C7-O8 -178°; C2-C3-C9-C10 158° | 2.27
- 5: C1-C2-C3-S4 118°; C2-C3-S4-C5 74°; C3-S4-C5-C6 -160°; C5-C6-C7-O8 -177°; C2-C3-C9-C10 -1° | 2.55

## CC(=O)NCC(=O)N(C)CN(C)C

- 1: C1-C2-N4-C5 -177°; C2-N4-C5-C6 175°; N4-C5-C6-O7 -3°; C5-C6-N8-C9 0°; C6-N8-C10-N11 -113° | 0.00
- 2: C1-C2-N4-C5 -176°; C2-N4-C5-C6 173°; N4-C5-C6-O7 -1°; C5-C6-N8-C9 -6°; C6-N8-C10-N11 108° | 0.13
- 3: C1-C2-N4-C5 -176°; C2-N4-C5-C6 169°; N4-C5-C6-O7 4°; C5-C6-N8-C9 -179°; C6-N8-C10-N11 115° | 0.20
- 4: C1-C2-N4-C5 179°; C2-N4-C5-C6 177°; N4-C5-C6-O7 1°; C5-C6-N8-C9 -180°; C6-N8-C10-N11 114° | 0.21
- 5: C1-C2-N4-C5 -180°; C2-N4-C5-C6 177°; N4-C5-C6-O7 -5°; C5-C6-N8-C9 176°; C6-N8-C10-N11 -77° | 0.83